Conformers (calculated, isolated molecules, atoms numbered as in the SMILES, hydrogens last, machine-learned potential, ±0.1 kcal/mol)

C=C[C@H](CC#N)S/C=C/c1ccc(C#N)cc1:

{"conformer": "1", "shape": "C1-C2-C3-C4 -125°; C2-C3-C4-C5 -57°; C2-C3-S7-C8 -63°; C3-S7-C8-C9 -149°; C8-C9-C10-C11 13°", "energy_above_the_lowest_kcal_per_mol": 0.00}
{"conformer": "2", "shape": "C1-C2-C3-C4 -123°; C2-C3-C4-C5 65°; C2-C3-S7-C8 -60°; C3-S7-C8-C9 156°; C8-C9-C10-C11 -11°", "energy_above_the_lowest_kcal_per_mol": 0.08}
{"conformer": "3", "shape": "C1-C2-C3-C4 10°; C2-C3-C4-C5 172°; C2-C3-S7-C8 -155°; C3-S7-C8-C9 -177°; C8-C9-C10-C11 -24°", "energy_above_the_lowest_kcal_per_mol": 0.17}
{"conformer": "4", "shape": "C1-C2-C3-C4 -125°; C2-C3-C4-C5 174°; C2-C3-S7-C8 -62°; C3-S7-C8-C9 -152°; C8-C9-C10-C11 -165°", "energy_above_the_lowest_kcal_per_mol": 0.23}
{"conformer": "5", "shape": "C1-C2-C3-C4 -120°; C2-C3-C4-C5 -59°; C2-C3-S7-C8 47°; C3-S7-C8-C9 -146°; C8-C9-C10-C11 -168°", "energy_above_the_lowest_kcal_per_mol": 0.41}

C=C[C@H](CC#N)S/C=C\c1ccc(C#N)cc1:

{"conformer": "1", "shape": "C1-C2-C3-C4 -123°; C2-C3-C4-C5 64°; C2-C3-S7-C8 -63°; C3-S7-C8-C9 -163°; C8-C9-C10-C11 -25°", "energy_above_the_lowest_kcal_per_mol": 0.00}
{"conformer": "2", "shape": "C1-C2-C3-C4 -121°; C2-C3-C4-C5 65°; C2-C3-S7-C8 -62°; C3-S7-C8-C9 170°; C8-C9-C10-C11 -158°", "energy_above_the_lowest_kcal_per_mol": 0.19}
{"conformer": "3", "shape": "C1-C2-C3-C4 -124°; C2-C3-C4-C5 -57°; C2-C3-S7-C8 -65°; C3-S7-C8-C9 -165°; C8-C9-C10-C11 -23°", "energy_above_the_lowest_kcal_per_mol": 0.31}
{"conformer": "4", "shape": "C1-C2-C3-C4 9°; C2-C3-C4-C5 178°; C2-C3-S7-C8 65°; C3-S7-C8-C9 146°; C8-C9-C10-C11 -36°", "energy_above_the_lowest_kcal_per_mol": 0.81}
{"conformer": "5", "shape": "C1-C2-C3-C4 3°; C2-C3-C4-C5 -69°; C2-C3-S7-C8 -168°; C3-S7-C8-C9 -145°; C8-C9-C10-C11 -148°", "energy_above_the_lowest_kcal_per_mol": 2.01}

C=C[C@H](CC#N)S/C=C\c1ccc(C)cc1:

{"conformer": "1", "shape": "C1-C2-C3-C4 -124°; C2-C3-C4-C5 63°; C2-C3-S7-C8 -64°; C3-S7-C8-C9 -164°; C8-C9-C10-C11 -23°", "energy_above_the_lowest_kcal_per_mol": 0.00}
{"conformer": "2", "shape": "C1-C2-C3-C4 -123°; C2-C3-C4-C5 -57°; C2-C3-S7-C8 -65°; C3-S7-C8-C9 -163°; C8-C9-C10-C11 157°", "energy_above_the_lowest_kcal_per_mol": 0.45}
{"conformer": "3", "shape": "C1-C2-C3-C4 -118°; C2-C3-C4-C5 67°; C2-C3-S7-C8 -172°; C3-S7-C8-C9 -153°; C8-C9-C10-C11 152°", "energy_above_the_lowest_kcal_per_mol": 0.59}
{"conformer": "4", "shape": "C1-C2-C3-C4 -129°; C2-C3-C4-C5 170°; C2-C3-S7-C8 -68°; C3-S7-C8-C9 -50°; C8-C9-C10-C11 148°", "energy_above_the_lowest_kcal_per_mol": 0.73}
{"conformer": "5", "shape": "C1-C2-C3-C4 4°; C2-C3-C4-C5 -66°; C2-C3-S7-C8 49°; C3-S7-C8-C9 -172°; C8-C9-C10-C11 161°", "energy_above_the_lowest_kcal_per_mol": 1.44}

C=C[C@H](CC(=O)O)S/C=C/CC#N:

{"conformer": "1", "shape": "C1-C2-C3-C4 -130°; C2-C3-C4-C5 166°; C3-C4-C5-O6 -32°; C4-C5-O7-H20 177°; C2-C3-S8-C9 -67°", "energy_above_the_lowest_kcal_per_mol": 0.00}
{"conformer": "2", "shape": "C1-C2-C3-C4 -129°; C2-C3-C4-C5 60°; C3-C4-C5-O6 -121°; C4-C5-O7-H20 -179°; C2-C3-S8-C9 -62°", "energy_above_the_lowest_kcal_per_mol": 0.10}
{"conformer": "3", "shape": "C1-C2-C3-C4 10°; C2-C3-C4-C5 173°; C3-C4-C5-O6 107°; C4-C5-O7-H20 176°; C2-C3-S8-C9 -157°; hydrogen bond O7-H···N13 2.22 Å", "energy_above_the_lowest_kcal_per_mol": 0.87}
{"conformer": "4", "shape": "C1-C2-C3-C4 -126°; C2-C3-C4-C5 166°; C3-C4-C5-O6 -33°; C4-C5-O7-H20 177°; C2-C3-S8-C9 -66°", "energy_above_the_lowest_kcal_per_mol": 1.25}
{"conformer": "5", "shape": "C1-C2-C3-C4 8°; C2-C3-C4-C5 -84°; C3-C4-C5-O6 -99°; C4-C5-O7-H20 -177°; C2-C3-S8-C9 55°; hydrogen bond O7-H···N13 2.18 Å", "energy_above_the_lowest_kcal_per_mol": 1.79}

C=C[C@H](CC(=O)O)S/C=C\CC#N:

{"conformer": "1", "shape": "C1-C2-C3-C4 -125°; C2-C3-C4-C5 166°; C3-C4-C5-O6 -21°; C4-C5-O7-H20 177°; C2-C3-S8-C9 -70°", "energy_above_the_lowest_kcal_per_mol": 0.00}
{"conformer": "2", "shape": "C1-C2-C3-C4 -125°; C2-C3-C4-C5 -179°; C3-C4-C5-O6 126°; C4-C5-O7-H20 166°; C2-C3-S8-C9 -82°; hydrogen bond O7-H···N13 2.26 Å", "energy_above_the_lowest_kcal_per_mol": 0.28}
{"conformer": "3", "shape": "C1-C2-C3-C4 9°; C2-C3-C4-C5 67°; C3-C4-C5-O6 38°; C4-C5-O7-H20 -178°; C2-C3-S8-C9 63°", "energy_above_the_lowest_kcal_per_mol": 0.63}
{"conformer": "4", "shape": "C1-C2-C3-C4 12°; C2-C3-C4-C5 -79°; C3-C4-C5-O6 79°; C4-C5-O7-H20 179°; C2-C3-S8-C9 55°", "energy_above_the_lowest_kcal_per_mol": 0.67}
{"conformer": "5", "shape": "C1-C2-C3-C4 -125°; C2-C3-C4-C5 166°; C3-C4-C5-O6 -33°; C4-C5-O7-H20 178°; C2-C3-S8-C9 -71°", "energy_above_the_lowest_kcal_per_mol": 0.70}

C=C[C@H](CC(=O)O)S/C=C/CF:

{"conformer": "1", "shape": "C1-C2-C3-C4 -120°; C2-C3-C4-C5 70°; C3-C4-C5-O6 26°; C4-C5-O7-H19 -178°; C2-C3-S8-C9 -62°", "energy_above_the_lowest_kcal_per_mol": 0.00}
{"conformer": "2", "shape": "C1-C2-C3-C4 10°; C2-C3-C4-C5 168°; C3-C4-C5-O6 -33°; C4-C5-O7-H19 177°; C2-C3-S8-C9 62°", "energy_above_the_lowest_kcal_per_mol": 0.05}
{"conformer": "3", "shape": "C1-C2-C3-C4 -126°; C2-C3-C4-C5 166°; C3-C4-C5-O6 -33°; C4-C5-O7-H19 177°; C2-C3-S8-C9 -67°", "energy_above_the_lowest_kcal_per_mol": 0.53}
{"conformer": "4", "shape": "C1-C2-C3-C4 6°; C2-C3-C4-C5 70°; C3-C4-C5-O6 38°; C4-C5-O7-H19 -178°; C2-C3-S8-C9 -163°", "energy_above_the_lowest_kcal_per_mol": 0.70}
{"conformer": "5", "shape": "C1-C2-C3-C4 -124°; C2-C3-C4-C5 60°; C3-C4-C5-O6 -126°; C4-C5-O7-H19 -180°; C2-C3-S8-C9 -64°", "energy_above_the_lowest_kcal_per_mol": 1.15}